# Electron affinities of radicals (computed, isolated molecules, 298.15 K, ±0.02 eV)

| radical | anion | electron affinity (eV) |
| --- | --- | --- |
| [CH2]C(=O)Nc1csc(C(C)(C)C)n1 | [CH2-]C(=O)Nc1csc(C(C)(C)C)n1 | 1.880 |
| [CH2]C(=O)Nc1csc(NC(C)=O)n1 | [CH2-]C(=O)Nc1csc(NC(C)=O)n1 | 1.926 |
| [CH2]C(=O)Nc1csc(Cc2ccccc2)n1 | [CH2-]C(=O)Nc1csc(Cc2ccccc2)n1 | 1.938 |
| [CH2]C(=O)Nc1csc(O)n1 | [CH2-]C(=O)Nc1csc(O)n1 | 1.940 |
| [CH2]C(=O)Nc1csc(C(F)(F)F)n1 | [CH2-]C(=O)Nc1csc(C(F)(F)F)n1 | 2.210 |
| [CH2]C(=O)Nc1csc(C=O)n1 | [CH2-]C(=O)Nc1csc(C=O)n1 | 2.231 |
| [CH2]C(=O)Nc1csc(S(C)(=O)=O)n1 | [CH2-]C(=O)Nc1csc(S(C)(=O)=O)n1 | 2.309 |
| [CH2]C(=O)Nc1nc(NC(C)=O)cs1 | [CH2-]C(=O)Nc1nc(NC(C)=O)cs1 | 2.351 |
| [CH2]C(=O)Nc1nc(Br)cs1 | [CH2-]C(=O)Nc1nc(Br)cs1 | 2.486 |
| CC(=O)Nc1csc([O])n1 | CC(=O)Nc1csc([O-])n1 | 2.678 |
| CC(=O)[N]c1csc(O)n1 | CC(=O)[N-]c1csc(O)n1 | 2.703 |
| [CH2]S(=O)(=O)c1nc(NC(C)=O)cs1 | [CH2-]S(=O)(=O)c1nc(NC(C)=O)cs1 | 2.707 |
| CC(=O)[N]c1csc(C(C)(C)C)n1 | CC(=O)[N-]c1csc(C(C)(C)C)n1 | 2.717 |
| CC(=O)[N]c1csc(NC(C)=O)n1 | CC(=O)[N-]c1csc(NC(C)=O)n1 | 2.764 |
| CC(=O)[N]c1csc(Cc2ccccc2)n1 | CC(=O)[N-]c1csc(Cc2ccccc2)n1 | 2.770 |
| CC(=O)[N]c1nc(NC(C)=O)cs1 | CC(=O)[N-]c1nc(NC(C)=O)cs1 | 3.018 |
| CC(=O)[N]c1csc(C(F)(F)F)n1 | CC(=O)[N-]c1csc(C(F)(F)F)n1 | 3.201 |
| CC(=O)[N]c1csc(C=O)n1 | CC(=O)[N-]c1csc(C=O)n1 | 3.202 |
| CC(=O)[N]c1nc(Br)cs1 | CC(=O)[N-]c1nc(Br)cs1 | 3.296 |
| CC(=O)[N]c1csc(S(C)(=O)=O)n1 | CC(=O)[N-]c1csc(S(C)(=O)=O)n1 | 3.312 |